## Computed bond dissociation enthalpies of CC(CC(C)(C)C)OO (isolated molecules, 298.15 K, some bonds left out, ±0.5 kcal/mol)

| bond | radicals formed | bond dissociation enthalpy (kcal/mol) |
| --- | --- | --- |
| C-H | [CH2]C(CC(C)(C)C)OO + [H] | 102.8 |
| C-H | [CH2]C(C)(C)CC(C)OO + [H] | 102.3 |
| C-H | CC([CH]C(C)(C)C)OO + [H] | 99.1 |
| C-C | [CH2]C(C)OO + C[C](C)C | 86.0 |
| C-C | C[C](C)CC(C)OO + [CH3] | 86.0 |
| O-H | CC(CC(C)(C)C)O[O] + [H] | 84.4 |
| C-O | C[CH]CC(C)(C)C + [O]O | 70.2 |
| O-O | CC([O])CC(C)(C)C + [OH] | 44.3 |